Computed acidities (gas phase, 298.15 K, machine-learned potential, ±2 kJ/mol):

NCC1CCN(c2ccccc2)CC1

ion formed,atom,deprotonation enthalpy (kJ/mol)
[NH-]CC1CCN(c2ccccc2)CC1,N,1623.9

CN(C)c1cccc(B(O)O)c1N(C)CP(C)C1CCCC1

ion formed,atom,deprotonation enthalpy (kJ/mol)
CN(C)c1cccc(B([O-])O)c1N(C)CP(C)C1CCCC1,O,1474.8

CS(=O)(=O)c1c[nH]c2cc(Cl)ccc12

ion formed,atom,deprotonation enthalpy (kJ/mol)
CS(=O)(=O)c1c[n-]c2cc(Cl)ccc12,N,1365.6
[CH2-]S(=O)(=O)c1c[nH]c2cc(Cl)ccc12,C,1519.9

SC1CCN(S)CC1

ion formed,atom,deprotonation enthalpy (kJ/mol)
[S-]C1CCN(S)CC1,S,1453.5
[S-]N1CCC(S)CC1,S,1462.2

CCCC(=O)c1cccc(-c2ccccc2)c1

ion formed,atom,deprotonation enthalpy (kJ/mol)
CC[CH-]C(=O)c1cccc(-c2ccccc2)c1,C,1498.8